Relaxed molecules: calculated positions (Å); atoms in the order of the SMILES, hydrogens last

# N#C/C=C\C(=O)OCCN

Double bonds: C3=C4, C5=O6
Triple bond: N1#C2

Angles: N1–C2–C3 176°, C2–C3–C4 126°, C3–C4–C5 127°, C4–C5–O6 122°, C4–C5–O7 113°, O6–C5–O7 125°, C5–O7–C8 116°, O7–C8–C9 107°, C8–C9–N10 116°

C3=C4 Z: C2 and C5 on the same side

N1: at (-2.452, -0.393, 1.285)
C2: at (-1.464, -0.465, 1.885)
C3: at (-0.298, -0.590, 2.704)
C4: at (0.968, -0.502, 2.278)
C5: at (1.423, -0.271, 0.884)
O6: at (2.565, -0.461, 0.543)
O7: at (0.449, 0.158, 0.085)
C8: at (0.814, 0.361, -1.294)
C9: at (-0.402, 0.929, -1.995)
N10: at (-1.584, 0.088, -2.009)
H11: at (-0.495, -0.789, 3.748)
H12: at (1.773, -0.646, 2.984)
H13: at (1.115, -0.598, -1.714)
H14: at (1.664, 1.041, -1.336)
H15: at (-0.663, 1.879, -1.529)
H16: at (-0.111, 1.151, -3.024)
H17: at (-1.915, -0.084, -1.068)
H18: at (-1.386, -0.810, -2.430)

# O=[N+]([O-])CO/C=C/CCl

Double bonds: O1=N2, C6=C7

Angles: O1–N2–O3 127°, O1–N2–C4 115°, O3–N2–C4 119°, N2–C4–O5 112°, C4–O5–C6 117°, O5–C6–C7 127°, C6–C7–C8 120°, C7–C8–Cl9 111°

C6=C7 E: O5 and C8 on opposite sides

O1: at (1.933, 2.434, 0.137)
N2: at (1.060, 1.866, 0.774)
O3: at (1.182, 1.336, 1.857)
C4: at (-0.311, 1.880, 0.117)
O5: at (-1.177, 0.989, 0.699)
C6: at (-0.993, -0.333, 0.400)
C7: at (-0.005, -0.870, -0.314)
C8: at (0.038, -2.336, -0.545)
Cl9: at (-0.166, -2.718, -2.290)
H10: at (-0.124, 1.692, -0.938)
H11: at (-0.691, 2.884, 0.280)
H12: at (-1.781, -0.924, 0.840)
H13: at (0.796, -0.283, -0.742)
H14: at (-0.759, -2.851, -0.017)
H15: at (0.995, -2.763, -0.262)

# O/C(=C\Oc1ccccc1)CC(F)(F)F

Double bond: C2=C3
Aromatic bonds: C5:C6, C5:C10, C6:C7, C7:C8, C8:C9, C9:C10

Angles: O1–C2–C3 123°, O1–C2–C11 114°, C3–C2–C11 123°, C2–C3–O4 119°, C3–O4–C5 117°, O4–C5–C6 123°, O4–C5–C10 116°, C6–C5–C10 121°, C5–C6–C7 119°, C6–C7–C8 121°, C7–C8–C9 120°, C8–C9–C10 120°, C5–C10–C9 119°, C2–C11–C12 113°, C11–C12–F13 112°, C11–C12–F14 113°, C11–C12–F15 110°, F13–C12–F14 107°, F13–C12–F15 107°, F14–C12–F15 108°

C2=C3 Z: O1 and O4 on the same side

O1: at (-2.280, -0.484, 1.524)
C2: at (-2.034, 0.352, 0.483)
C3: at (-0.851, 0.940, 0.297)
O4: at (0.140, 0.734, 1.232)
C5: at (1.361, 0.307, 0.753)
C6: at (1.509, -0.303, -0.487)
C7: at (2.775, -0.728, -0.881)
C8: at (3.872, -0.552, -0.049)
C9: at (3.703, 0.054, 1.193)
C10: at (2.449, 0.488, 1.597)
C11: at (-3.202, 0.549, -0.422)
C12: at (-3.303, -0.512, -1.493)
F13: at (-2.245, -0.484, -2.314)
F14: at (-3.383, -1.743, -0.991)
F15: at (-4.392, -0.312, -2.247)
H16: at (-1.466, -0.550, 2.037)
H17: at (-0.634, 1.604, -0.526)
H18: at (0.651, -0.458, -1.126)
H19: at (2.895, -1.205, -1.844)
H20: at (4.851, -0.887, -0.362)
H21: at (4.551, 0.195, 1.848)
H22: at (2.298, 0.968, 2.554)
H23: at (-4.125, 0.524, 0.155)
H24: at (-3.137, 1.506, -0.933)